# Bond lengths and angles of CC(=O)OC(O)(O)CC1CC1, calculated (isolated molecules, atoms numbered as in the SMILES, hydrogens last)

bond: length (Å)
C1-C2: 1.497
C2=O3: 1.213
C2-O4: 1.335
O4-C5: 1.467
C5-O6: 1.379
C5-O7: 1.366
C5-C8: 1.519
C8-C9: 1.503
C9-C10: 1.501
C10-C11: 1.505
C11-C9: 1.502
C1-H12: 1.088
C1-H13: 1.088
C1-H14: 1.084
O6-H15: 0.968
O7-H16: 0.962
C8-H17: 1.090
C8-H18: 1.090
C9-H19: 1.081
C10-H20: 1.080
C10-H21: 1.079
C11-H22: 1.079
C11-H23: 1.081

angle: value (degrees)
C1-C2-O3: 124.6
C1-C2-O4: 111.3
O3-C2-O4: 124.2
C2-O4-C5: 118.3
O4-C5-O6: 109.4
O4-C5-O7: 105.2
O4-C5-C8: 110.4
O6-C5-O7: 108.7
O6-C5-C8: 113.9
O7-C5-C8: 108.8
C5-C8-C9: 113.7
C8-C9-C10: 118.7
C8-C9-C11: 119.4
C10-C9-C11: 60.1